Conformers (calculated, gas phase, atoms numbered as in the SMILES, hydrogens last, machine-learned potential, ±0.004 eV)

CNC[C@H](C)[C@]1(CO)C[C@@H](Cl)C[C@H](C(F)(F)F)C1:

| conformer | shape | relative energy (eV) |
| --- | --- | --- |
| 1 | C1-N2-C3-C4 178°; N2-C3-C4-C5 53°; C3-C4-C6-C7 67°; C4-C6-C7-O8 -72°; C6-C7-O8-H31 68°; C4 on C6 equatorial; C7 on C6 axial; Cl11 on C10 axial; C14 on C13 equatorial; hydrogen bond O8-H···N2 1.82 Å | 0.000 |
| 2 | C1-N2-C3-C4 -83°; N2-C3-C4-C5 -66°; C3-C4-C6-C7 57°; C4-C6-C7-O8 -78°; C6-C7-O8-H31 -85°; C4 on C6 equatorial; C7 on C6 axial; Cl11 on C10 axial; C14 on C13 equatorial | 0.136 |
| 3 | C1-N2-C3-C4 -172°; N2-C3-C4-C5 -142°; C3-C4-C6-C7 -49°; C4-C6-C7-O8 -55°; C6-C7-O8-H31 83°; hydrogen bond O8-H···N2 1.98 Å | 0.176 |
| 4 | C1-N2-C3-C4 168°; N2-C3-C4-C5 48°; C3-C4-C6-C7 44°; C4-C6-C7-O8 58°; C6-C7-O8-H31 -82°; hydrogen bond O8-H···N2 1.98 Å | 0.177 |
| 5 | C1-N2-C3-C4 -177°; N2-C3-C4-C5 -66°; C3-C4-C6-C7 58°; C4-C6-C7-O8 159°; C6-C7-O8-H31 74°; C4 on C6 equatorial; C7 on C6 axial; Cl11 on C10 axial; C14 on C13 equatorial | 0.238 |

CNC[C@H](C)[C@@]1(CO)C[C@H](Cl)C[C@H](C(F)(F)F)C1:

| conformer | shape | relative energy (eV) |
| --- | --- | --- |
| 1 | C1-N2-C3-C4 -170°; N2-C3-C4-C5 -158°; C3-C4-C6-C7 -87°; C4-C6-C7-O8 77°; C6-C7-O8-H31 -46°; C4 on C6 axial; C7 on C6 equatorial; Cl11 on C10 equatorial; C14 on C13 equatorial; hydrogen bond O8-H···N2 1.79 Å | 0.000 |
| 2 | C1-N2-C3-C4 81°; N2-C3-C4-C5 -161°; C3-C4-C6-C7 -90°; C4-C6-C7-O8 75°; C6-C7-O8-H31 -39°; C4 on C6 axial; C7 on C6 equatorial; Cl11 on C10 equatorial; C14 on C13 equatorial; hydrogen bond O8-H···N2 1.78 Å | 0.002 |
| 3 | C1-N2-C3-C4 -81°; N2-C3-C4-C5 -68°; C3-C4-C6-C7 59°; C4-C6-C7-O8 -68°; C6-C7-O8-H31 -77°; C4 on C6 axial; C7 on C6 equatorial; Cl11 on C10 equatorial; C14 on C13 equatorial | 0.007 |
| 4 | C1-N2-C3-C4 179°; N2-C3-C4-C5 51°; C3-C4-C6-C7 65°; C4-C6-C7-O8 -71°; C6-C7-O8-H31 70°; hydrogen bond O8-H···N2 1.80 Å | 0.050 |
| 5 | C1-N2-C3-C4 -180°; N2-C3-C4-C5 73°; C3-C4-C6-C7 -159°; C4-C6-C7-O8 62°; C6-C7-O8-H31 86° | 0.117 |

OCCc1cccc(CCc2nnon2)c1:

| conformer | shape | relative energy (eV) |
| --- | --- | --- |
| 1 | H17-O1-C2-C3 81°; O1-C2-C3-C4 -64°; C2-C3-C4-C5 -91°; C7-C8-C9-C10 116°; C8-C9-C10-C11 -51°; hydrogen bond O1-H···N15 2.26 Å | 0.000 |
| 2 | H17-O1-C2-C3 -58°; O1-C2-C3-C4 61°; C2-C3-C4-C5 -97°; C7-C8-C9-C10 -84°; C8-C9-C10-C11 -61° | 0.065 |
| 3 | H17-O1-C2-C3 -68°; O1-C2-C3-C4 61°; C2-C3-C4-C5 -98°; C7-C8-C9-C10 82°; C8-C9-C10-C11 56° | 0.069 |
| 4 | H17-O1-C2-C3 -59°; O1-C2-C3-C4 63°; C2-C3-C4-C5 -95°; C7-C8-C9-C10 -99°; C8-C9-C10-C11 60° | 0.073 |
| 5 | H17-O1-C2-C3 60°; O1-C2-C3-C4 -62°; C2-C3-C4-C5 -82°; C7-C8-C9-C10 102°; C8-C9-C10-C11 178° | 0.099 |

CC(=O)Nc1ccnc(C(=O)O)c1:

| conformer | shape | relative energy (eV) |
| --- | --- | --- |
| 1 | C1-C2-N4-C5 -178°; C2-N4-C5-C6 -2°; N8-C9-C10-O11 -180°; C9-C10-O12-H20 0°; hydrogen bond O12-H···N8 1.98 Å | 0.000 |
| 2 | C1-C2-N4-C5 -177°; C2-N4-C5-C6 179°; N8-C9-C10-O11 -180°; C9-C10-O12-H20 0°; hydrogen bond O12-H···N8 1.96 Å | 0.082 |
| 3 | C1-C2-N4-C5 1°; C2-N4-C5-C6 179°; N8-C9-C10-O11 180°; C9-C10-O12-H20 0°; hydrogen bond O12-H···N8 1.98 Å | 0.171 |
| 4 | C1-C2-N4-C5 179°; C2-N4-C5-C6 0°; N8-C9-C10-O11 180°; C9-C10-O12-H20 -180° | 0.186 |
| 5 | C1-C2-N4-C5 -1°; C2-N4-C5-C6 0°; N8-C9-C10-O11 -180°; C9-C10-O12-H20 0°; hydrogen bond O12-H···N8 1.98 Å | 0.198 |

CC(=O)c1ccncc1/N=N/[C@]1([Si](C)(C)C)CCOC1:

| conformer | shape | relative energy (eV) |
| --- | --- | --- |
| 1 | C1-C2-C4-C5 138°; C8-C9-N10-N11 -39°; N10-N11-C12-Si13 -109°; N11-C12-Si13-C14 -174° | 0.000 |
| 2 | C1-C2-C4-C5 143°; C8-C9-N10-N11 24°; N10-N11-C12-Si13 -92°; N11-C12-Si13-C14 -179° | 0.018 |
| 3 | C1-C2-C4-C5 -143°; C8-C9-N10-N11 -22°; N10-N11-C12-Si13 -87°; N11-C12-Si13-C14 -169° | 0.055 |
| 4 | C1-C2-C4-C5 34°; C8-C9-N10-N11 41°; N10-N11-C12-Si13 102°; N11-C12-Si13-C14 65° | 0.058 |

CCO[C@H](C)C[C@@H](c1nnc([Si](C)(C)C)[nH]1)[C@H](N)O[C@H](C)O:

| conformer | shape | relative energy (eV) |
| --- | --- | --- |
| 1 | C1-C2-O3-C4 -175°; C2-O3-C4-C5 -79°; O3-C4-C6-C7 -58°; C4-C6-C7-C8 103°; C6-C7-C8-N9 128°; hydrogen bond N16-H···O3 1.98 Å; hydrogen bond O22-H···N9 1.93 Å | 0.000 |
| 2 | C1-C2-O3-C4 -170°; C2-O3-C4-C5 -72°; O3-C4-C6-C7 -48°; C4-C6-C7-C8 -178°; C6-C7-C8-N9 2°; hydrogen bond N16-H···O19 2.17 Å | 0.177 |
| 3 | C1-C2-O3-C4 176°; C2-O3-C4-C5 -164°; O3-C4-C6-C7 72°; C4-C6-C7-C8 167°; C6-C7-C8-N9 -91°; hydrogen bond N16-H···O19 2.28 Å; hydrogen bond N16-H···O22 2.21 Å; hydrogen bond N18-H···O3 1.96 Å | 0.186 |
| 4 | C1-C2-O3-C4 -169°; C2-O3-C4-C5 -65°; O3-C4-C6-C7 -52°; C4-C6-C7-C8 -176°; C6-C7-C8-N9 44°; hydrogen bond N18-H···O3 2.20 Å; hydrogen bond O22-H···N9 2.15 Å | 0.270 |